Acidities (calculated, isolated molecules, 298.15 K, machine-learned potential, ±0.5 kcal/mol)

**CC(=O)CC(C)(N)C#N**

ion formed: atom; deprotonation enthalpy (kcal/mol)
CC(=O)[CH-]C(C)(N)C#N: C; 350.4
[CH2-]C(=O)CC(C)(N)C#N: C; 352.8
CC(=O)CC(C)([NH-])C#N: N; 369.9

**CC(=O)CC(N)(C#N)c1ccco1**

CC(=O)[CH-]C(N)(C#N)c1ccco1: C; 348.4
[CH2-]C(=O)CC(N)(C#N)c1ccco1: C; 352.0
CC(=O)CC([NH-])(C#N)c1ccco1: N; 366.5

**CC(=O)CCC(N)(C#N)CCO**

CC(=O)[CH-]CC(N)(C#N)CCO: C; 341.1
[CH2-]C(=O)CCC(N)(C#N)CCO: C; 355.7
CC(=O)CCC(N)(C#N)CC[O-]: O; 356.6
CC(=O)CCC([NH-])(C#N)CCO: N; 358.2

**CC(=O)NC(C)(N)C#N**

CC(=O)[N-]C(C)(N)C#N: N; 341.9
CC(=O)NC(C)([NH-])C#N: N; 364.4
[CH2-]C(=O)NC(C)(N)C#N: C; 365.6

**CC(=O)NC(N)(C#N)CCCO**

CC(=O)[N-]C(N)(C#N)CCCO: N; 340.1
CC(=O)NC([NH-])(C#N)CCCO: N; 358.4
[CH2-]C(=O)NC(N)(C#N)CCCO: C; 358.9

**CC(=O)NCC(N)(C#N)N(C)C**

CC(=O)[N-]CC(N)(C#N)N(C)C: N; 347.0
CC(=O)NCC([NH-])(C#N)N(C)C: N; 359.7
[CH2-]C(=O)NCC(N)(C#N)N(C)C: C; 364.2

**CC(=O)OC(N)(C#N)CP(C)C**

[CH2-]C(=O)OC(N)(C#N)CP(C)C: C; 354.9

**CC(=O)OCC(N)C#N**

[CH2-]C(=O)OCC(N)C#N: C; 358.4
CC(=O)OCC([NH-])C#N: N; 372.4

**CC(C)(C)C(C)(N)C#N**

CC(C)(C)C(C)([NH-])C#N: N; 376.2

**CC(C)(C)C(N)(C#N)CC(=O)O**

CC(C)(C)C(N)(C#N)CC(=O)[O-]: O; 329.8
CC(C)(C)C(N)(C#N)[CH-]C(=O)O: C; 350.2

**CC(C)(C)C(N)(C#N)Cc1ccc(C#N)cc1**

CC(C)(C)C([NH-])(C#N)Cc1ccc(C#N)cc1: N; 364.6

**CC(C)(C)CC(N)(N)C#N**

CC(C)(C)CC([NH-])(N)C#N: N; 369.9